Conformers (computed, isolated molecules, atoms numbered as in the SMILES, hydrogens last, ±0.1 kcal/mol)

**Oc1ccc(Cc2ccccc2)nn1**

| conformer | shape | relative energy (kcal/mol) |
| --- | --- | --- |
| 1 | H15-O1-C2-C3 -180°; C4-C5-C6-C7 64°; C5-C6-C7-C8 65° | 0.00 |
| 2 | H15-O1-C2-C3 0°; C4-C5-C6-C7 -70°; C5-C6-C7-C8 114° | 6.10 |
| 3 | H15-O1-C2-C3 0°; C4-C5-C6-C7 -41°; C5-C6-C7-C8 -63° | 6.22 |

**C(=C/c1nc(OCc2cscn2)ns1)/c1ccccn1**

| conformer | shape | relative energy (kcal/mol) |
| --- | --- | --- |
| 1 | C1-C2-C3-N4 -142°; N4-C5-O6-C7 180°; C5-O6-C7-C8 -179°; O6-C7-C8-C9 -2°; C2-C1-C15-C16 43° | 0.00 |
| 2 | C1-C2-C3-N4 136°; N4-C5-O6-C7 -179°; C5-O6-C7-C8 179°; O6-C7-C8-C9 0°; C2-C1-C15-C16 -40° | 0.01 |
| 3 | C1-C2-C3-N4 -3°; N4-C5-O6-C7 -3°; C5-O6-C7-C8 180°; O6-C7-C8-C9 -4°; C2-C1-C15-C16 42° | 0.69 |
| 4 | C1-C2-C3-N4 179°; N4-C5-O6-C7 14°; C5-O6-C7-C8 77°; O6-C7-C8-C9 8°; C2-C1-C15-C16 69° | 1.17 |
| 5 | C1-C2-C3-N4 133°; N4-C5-O6-C7 14°; C5-O6-C7-C8 75°; O6-C7-C8-C9 9°; C2-C1-C15-C16 -40° | 1.47 |

**C(=C\c1nc(OCc2cscn2)ns1)/c1ccccn1**

| conformer | shape | relative energy (kcal/mol) |
| --- | --- | --- |
| 1 | C1-C2-C3-N4 2°; N4-C5-O6-C7 179°; C5-O6-C7-C8 -179°; O6-C7-C8-C9 0°; C2-C1-C15-C16 -178° | 0.00 |
| 2 | C1-C2-C3-N4 -1°; N4-C5-O6-C7 -178°; C5-O6-C7-C8 82°; O6-C7-C8-C9 -97°; C2-C1-C15-C16 180° | 0.39 |
| 3 | C1-C2-C3-N4 -179°; N4-C5-O6-C7 -179°; C5-O6-C7-C8 180°; O6-C7-C8-C9 1°; C2-C1-C15-C16 180° | 0.91 |
| 4 | C1-C2-C3-N4 -4°; N4-C5-O6-C7 9°; C5-O6-C7-C8 74°; O6-C7-C8-C9 15°; C2-C1-C15-C16 178° | 1.17 |
| 5 | C1-C2-C3-N4 0°; N4-C5-O6-C7 -1°; C5-O6-C7-C8 -179°; O6-C7-C8-C9 -2°; C2-C1-C15-C16 -180° | 1.29 |

**NC(=O)[C@@H]1CN([N+](=O)[O-])CCO1**

| conformer | shape | relative energy (kcal/mol) |
| --- | --- | --- |
| 1 | H13-N1-C2-O3 178°; N1-C2-C4-C5 129°; C5-N6-N7-O8 -159° | 0.00 |
| 2 | H13-N1-C2-O3 179°; N1-C2-C4-C5 130°; C5-N6-N7-O8 156° | 0.82 |
| 3 | H13-N1-C2-O3 -4°; N1-C2-C4-C5 152°; C5-N6-N7-O8 -23° | 2.07 |
| 4 | H13-N1-C2-O3 4°; N1-C2-C4-C5 123°; C5-N6-N7-O8 31° | 5.12 |